# Isomers of C3H2BrNO2, calculated (isolated molecules, 298.15 K, from a machine-learned potential, ±0.3 kcal/mol)

isomer: ΔH relative to the lowest isomer listed (kcal/mol)
Oc1cc(Br)no1: 20.3
Oc1coc(Br)n1: 0.0